Conformers, computed (gas phase, atoms numbered as in the SMILES, hydrogens last, machine-learned potential, ±0.4 kJ/mol):

**COC(=O)[C@H]1C[C@H](Br)CS[C@H]1NN**

conformer: shape | relative energy (kJ/mol)
- 1: C1-O2-C3-O4 1°; O2-C3-C5-C6 62°; S10-C11-N12-N13 -67°; C11-N12-N13-H25 -38°; C3 on C5 equatorial; Br8 on C7 axial; N12 on C11 axial; hydrogen bond N12-H···O4 2.21 Å | 0.00
- 2: C1-O2-C3-O4 2°; O2-C3-C5-C6 -7°; S10-C11-N12-N13 -56°; C11-N12-N13-H25 -83°; C3 on C5 equatorial; Br8 on C7 axial; N12 on C11 axial | 1.85
- 3: C1-O2-C3-O4 2°; O2-C3-C5-C6 -3°; S10-C11-N12-N13 177°; C11-N12-N13-H25 148°; C3 on C5 axial; Br8 on C7 equatorial; N12 on C11 equatorial; hydrogen bond N12-H···O4 2.29 Å | 2.36
- 4: C1-O2-C3-O4 -6°; O2-C3-C5-C6 177°; S10-C11-N12-N13 -169°; C11-N12-N13-H25 89°; C3 on C5 equatorial; Br8 on C7 axial; N12 on C11 axial | 2.90
- 5: C1-O2-C3-O4 -3°; O2-C3-C5-C6 176°; S10-C11-N12-N13 -63°; C11-N12-N13-H25 78°; C3 on C5 equatorial; Br8 on C7 axial; N12 on C11 axial | 3.35

**COC(=O)[C@H]1C[C@@H](Br)CS[C@@H]1NN**

- 1: C1-O2-C3-O4 -1°; O2-C3-C5-C6 119°; S10-C11-N12-N13 -61°; C11-N12-N13-H25 -151°; C3 on C5 equatorial; Br8 on C7 equatorial; N12 on C11 equatorial | 0.00
- 2: C1-O2-C3-O4 1°; O2-C3-C5-C6 75°; S10-C11-N12-N13 69°; C11-N12-N13-H25 -83°; C3 on C5 equatorial; Br8 on C7 equatorial; N12 on C11 equatorial | 2.90
- 3: C1-O2-C3-O4 4°; O2-C3-C5-C6 -43°; S10-C11-N12-N13 159°; C11-N12-N13-H25 -143°; C3 on C5 equatorial; Br8 on C7 equatorial; N12 on C11 equatorial | 6.10
- 4: C1-O2-C3-O4 1°; O2-C3-C5-C6 93°; S10-C11-N12-N13 -55°; C11-N12-N13-H25 82° | 9.64

**COC(=O)[C@H]1C[C@H](C#N)CS1**

- 1: C1-O2-C3-O4 -3°; O2-C3-C5-C6 164° | 0.00
- 2: C1-O2-C3-O4 -3°; O2-C3-C5-C6 166° | 5.94
- 3: C1-O2-C3-O4 3°; O2-C3-C5-C6 -30° | 6.97

**COC(=O)[C@H]1C[C@@H](C#N)CS1**

- 1: C1-O2-C3-O4 -3°; O2-C3-C5-C6 161° | 0.00
- 2: C1-O2-C3-O4 3°; O2-C3-C5-C6 -40° | 5.17
- 3: C1-O2-C3-O4 -4°; O2-C3-C5-C6 -174° | 7.07

**COC(=O)[C@@H]1C[C@H](/C(=N/O)C(N)=O)C1**

- 1: C1-O2-C3-O4 0°; O2-C3-C5-C6 -134°; C6-C7-C8-N9 -115°; C8-N9-O10-H22 -179°; C7-C8-C11-N12 -163°; hydrogen bond N12-H···O10 1.94 Å | 0.00
- 2: C1-O2-C3-O4 -1°; O2-C3-C5-C6 -108°; C6-C7-C8-N9 6°; C8-N9-O10-H22 179°; C7-C8-C11-N12 170°; hydrogen bond N12-H···O10 1.92 Å | 0.05
- 3: C1-O2-C3-O4 1°; O2-C3-C5-C6 -144°; C6-C7-C8-N9 9°; C8-N9-O10-H22 179°; C7-C8-C11-N12 168°; hydrogen bond N12-H···O10 1.93 Å | 0.07
- 4: C1-O2-C3-O4 -1°; O2-C3-C5-C6 -102°; C6-C7-C8-N9 -114°; C8-N9-O10-H22 -180°; C7-C8-C11-N12 -167°; hydrogen bond N12-H···O10 1.93 Å | 0.24
- 5: C1-O2-C3-O4 -1°; O2-C3-C5-C6 -96°; C6-C7-C8-N9 10°; C8-N9-O10-H22 180°; C7-C8-C11-N12 159°; hydrogen bond N12-H···O10 1.95 Å | 0.26

**COC(=O)[C@@H]1C[C@@H](/C(=N/O)C(N)=O)C1**

- 1: C1-O2-C3-O4 -1°; O2-C3-C5-C6 -90°; C6-C7-C8-N9 111°; C8-N9-O10-H22 -179°; C7-C8-C11-N12 -177°; hydrogen bond N12-H···O10 1.91 Å | 0.00
- 2: C1-O2-C3-O4 0°; O2-C3-C5-C6 -130°; C6-C7-C8-N9 -1°; C8-N9-O10-H22 180°; C7-C8-C11-N12 177°; hydrogen bond N12-H···O10 1.91 Å | 1.12
- 3: C1-O2-C3-O4 0°; O2-C3-C5-C6 -131°; C6-C7-C8-N9 -6°; C8-N9-O10-H22 179°; C7-C8-C11-N12 -173°; hydrogen bond N12-H···O10 1.91 Å | 1.15
- 4: C1-O2-C3-O4 1°; O2-C3-C5-C6 -167°; C6-C7-C8-N9 -138°; C8-N9-O10-H22 179°; C7-C8-C11-N12 -147°; hydrogen bond N12-H···O10 1.99 Å | 1.49